Conformers, calculated (isolated molecules, atoms numbered as in the SMILES, hydrogens last, ±0.4 kJ/mol)

C1CCC[C@H]2N[C@H]3CCC[C@H]3[C@H]2CC1:

{"conformer": "1", "shape": "differs in other angles", "delta_e_kj_per_mol": 0.0}
{"conformer": "2", "shape": "differs in other angles", "delta_e_kj_per_mol": 4.9}
{"conformer": "3", "shape": "differs in other angles", "delta_e_kj_per_mol": 9.5}
{"conformer": "4", "shape": "differs in other angles", "delta_e_kj_per_mol": 10.7}
{"conformer": "5", "shape": "differs in other angles", "delta_e_kj_per_mol": 13.6}

C1CCC[C@H]2N[C@H]3CCC[C@@H]3[C@@H]2CC1:

{"conformer": "1", "shape": "differs in other angles", "delta_e_kj_per_mol": 0.0}
{"conformer": "2", "shape": "differs in other angles", "delta_e_kj_per_mol": 3.6}
{"conformer": "3", "shape": "differs in other angles", "delta_e_kj_per_mol": 13.9}

C#C[C@]1(Cl)C[C@H]([N+](=O)[O-])[C@H]1C:

{"conformer": "1", "shape": "C5-C6-N7-O8 133°", "delta_e_kj_per_mol": 0.0}
{"conformer": "2", "shape": "C5-C6-N7-O8 23°", "delta_e_kj_per_mol": 1.1}
{"conformer": "3", "shape": "C5-C6-N7-O8 -147°", "delta_e_kj_per_mol": 9.8}

19
C#C[C@]1(Cl)C[C@H]([N+](=O)[O-])[C@H]1C conformer 1, 0.0 kJ/mol
C -0.52 3.24 -0.90
C -0.29 2.24 -0.26
C -0.00 1.02 0.46
Cl -0.49 1.20 2.17
C 1.42 0.42 0.38
C 0.78 -0.97 0.33
N 1.39 -1.95 -0.62
O 1.61 -3.07 -0.20
O 1.61 -1.56 -1.75
C -0.53 -0.32 -0.15
C -1.86 -0.89 0.26
H -0.72 4.12 -1.45
H 1.87 0.66 -0.58
H 2.09 0.64 1.20
H 0.70 -1.47 1.28
H -0.45 -0.19 -1.23
H -2.01 -1.86 -0.23
H -1.92 -1.03 1.33
H -2.67 -0.23 -0.05

19
C#C[C@]1(Cl)C[C@H]([N+](=O)[O-])[C@H]1C conformer 2, 1.1 kJ/mol
C 0.35 2.51 -2.27
C -0.01 1.85 -1.33
C -0.40 1.02 -0.21
Cl -2.09 1.39 0.26
C 0.50 1.00 1.06
C 0.23 -0.50 1.15
N 1.36 -1.38 1.53
O 2.29 -0.89 2.15
O 1.27 -2.55 1.19
C -0.17 -0.52 -0.33
C -1.26 -1.44 -0.82
H 0.66 3.10 -3.09
H 1.53 1.19 0.79
H 0.19 1.64 1.88
H -0.59 -0.76 1.81
H 0.74 -0.64 -0.92
H -0.92 -2.47 -0.76
H -2.16 -1.33 -0.22
H -1.51 -1.21 -1.86

19
C#C[C@]1(Cl)C[C@H]([N+](=O)[O-])[C@H]1C conformer 3, 9.8 kJ/mol
C 0.87 1.92 2.22
C 0.76 0.87 1.64
C 0.59 -0.35 0.88
Cl 0.96 -1.76 1.89
C 1.31 -0.30 -0.49
C -0.01 0.11 -1.14
N -0.13 1.58 -1.39
O -1.24 2.07 -1.29
O 0.88 2.18 -1.73
C -0.78 -0.36 0.11
C -1.41 -1.73 -0.08
H 0.98 2.85 2.73
H 2.14 0.39 -0.58
H 1.61 -1.30 -0.81
H -0.29 -0.35 -2.08
H -1.50 0.36 0.50
H -1.77 -2.12 0.87
H -2.25 -1.64 -0.77
H -0.70 -2.44 -0.49

C#C[C@]1(Cl)C[C@@H]([N+](=O)[O-])[C@H]1C:

{"conformer": "1", "shape": "C5-C6-N7-O8 180°", "delta_e_kj_per_mol": 0.0}
{"conformer": "2", "shape": "C5-C6-N7-O8 -174°", "delta_e_kj_per_mol": 7.3}

19
C#C[C@]1(Cl)C[C@@H]([N+](=O)[O-])[C@H]1C conformer 1, 0.0 kJ/mol
C -1.97 -2.44 -1.29
C -1.20 -1.51 -1.23
C -0.28 -0.39 -1.10
Cl -0.14 0.45 -2.67
C 1.05 -0.79 -0.44
C 0.43 -0.38 0.90
N 1.29 0.37 1.86
O 0.75 0.68 2.91
O 2.43 0.64 1.54
C -0.61 0.49 0.15
C -0.23 1.95 0.03
H -2.64 -3.26 -1.36
H 1.38 -1.82 -0.56
H 1.84 -0.10 -0.72
H -0.02 -1.19 1.46
H -1.63 0.37 0.51
H -0.90 2.45 -0.67
H -0.33 2.43 1.00
H 0.79 2.07 -0.32

19
C#C[C@]1(Cl)C[C@@H]([N+](=O)[O-])[C@H]1C conformer 2, 7.3 kJ/mol
C -1.80 -2.81 -0.98
C -0.99 -2.04 -0.52
C -0.07 -1.06 0.03
Cl 1.58 -1.75 0.01
C -0.44 -0.46 1.41
C -0.32 0.95 0.84
N 0.89 1.71 1.27
O 0.93 2.88 0.91
O 1.77 1.14 1.88
C -0.16 0.37 -0.59
C 0.94 0.88 -1.49
H -2.49 -3.51 -1.38
H -1.45 -0.71 1.71
H 0.26 -0.70 2.20
H -1.15 1.64 0.99
H -1.13 0.45 -1.10
H 0.74 1.91 -1.78
H 1.91 0.84 -1.00
H 0.99 0.27 -2.39

C#C[C@]1(Cl)C[C@@H]([N+](=O)[O-])[C@@H]1C:

{"conformer": "1", "shape": "C5-C6-N7-O8 -134°", "delta_e_kj_per_mol": 0.0}
{"conformer": "2", "shape": "C5-C6-N7-O8 147°", "delta_e_kj_per_mol": 12.0}

19
C#C[C@]1(Cl)C[C@@H]([N+](=O)[O-])[C@@H]1C conformer 1, 0.0 kJ/mol
C -0.60 2.09 -2.16
C -0.05 1.12 -1.69
C 0.56 -0.05 -1.09
Cl 2.10 -0.41 -1.93
C -0.42 -1.23 -0.93
C -0.70 -0.71 0.49
N -0.84 -1.74 1.55
O -1.78 -1.62 2.32
O 0.00 -2.62 1.60
C 0.66 0.03 0.46
C 0.82 1.35 1.15
H -1.07 2.94 -2.59
H -1.25 -1.29 -1.62
H 0.13 -2.17 -0.88
H -1.56 -0.05 0.57
H 1.42 -0.69 0.76
H 0.78 1.22 2.23
H 1.78 1.80 0.90
H 0.03 2.04 0.86

19
C#C[C@]1(Cl)C[C@@H]([N+](=O)[O-])[C@@H]1C conformer 2, 12.0 kJ/mol
C -0.57 1.95 -2.55
C -0.54 0.99 -1.83
C -0.50 -0.13 -0.91
Cl -0.83 -1.65 -1.80
C -1.37 -0.05 0.37
C -0.18 -0.53 1.19
N -0.26 -1.96 1.62
O 0.79 -2.57 1.71
O -1.36 -2.40 1.91
C 0.76 -0.30 -0.01
C 1.62 0.94 0.14
H -0.60 2.79 -3.21
H -1.64 0.98 0.60
H -2.25 -0.68 0.39
H 0.06 0.01 2.10
H 1.36 -1.17 -0.27
H 2.11 1.18 -0.80
H 1.03 1.81 0.43
H 2.38 0.77 0.90

CP(C)CCc1ccc(Cl)cc1:

{"conformer": "1", "shape": "C1-P2-C4-C5 90°; P2-C4-C5-C6 -60°; C4-C5-C6-C7 103°", "delta_e_kj_per_mol": 0.0}
{"conformer": "2", "shape": "C1-P2-C4-C5 76°; P2-C4-C5-C6 179°; C4-C5-C6-C7 -87°", "delta_e_kj_per_mol": 1.8}
{"conformer": "3", "shape": "C1-P2-C4-C5 -74°; P2-C4-C5-C6 -174°; C4-C5-C6-C7 86°", "delta_e_kj_per_mol": 1.9}
{"conformer": "4", "shape": "C1-P2-C4-C5 -77°; P2-C4-C5-C6 -70°; C4-C5-C6-C7 -79°", "delta_e_kj_per_mol": 5.0}
{"conformer": "5", "shape": "C1-P2-C4-C5 51°; P2-C4-C5-C6 180°; C4-C5-C6-C7 -89°", "delta_e_kj_per_mol": 5.5}